A relaxed molecule: computed positions (Å); atoms in the order of the SMILES, hydrogens last

Br/N=C\C=C\c1cccs1:

Double bonds: N2=C3, C4=C5
Aromatic bonds: C6:C7, C6:S10, C7:C8, C8:C9, C9:S10

Angles: Br1–N2–C3 115°, N2–C3–C4 132°, C3–C4–C5 120°, C4–C5–C6 126°, C5–C6–C7 127°, C5–C6–S10 123°, C7–C6–S10 110°, C6–C7–C8 114°, C7–C8–C9 112°, C8–C9–S10 112°, C6–S10–C9 92°

16
Br/N=C\C=C\c1cccs1
Br 0.88 -4.35 -1.49
N -0.73 -3.56 -2.10
C -0.95 -2.37 -1.68
C -0.18 -1.50 -0.82
C -0.64 -0.27 -0.51
C 0.02 0.69 0.33
C -0.44 1.94 0.66
C 0.43 2.66 1.51
C 1.55 1.94 1.82
S 1.55 0.40 1.08
H -1.90 -1.97 -2.06
H 0.76 -1.87 -0.43
H -1.59 0.05 -0.92
H -1.39 2.32 0.30
H 0.24 3.66 1.88
H 2.38 2.24 2.44